# Computed enthalpies of isomers (gas phase, 298.15 K, machine-learned potential, ±0.01 eV)

## C8H11BO3

isomer,relative enthalpy (eV)
OB(O)\C=C/C=C/C=C/[C@H]1CO1,0.000
OB(O)/C=C/C=C\C=C\[C@H]1CO1,0.010
OB(O)/C=C/C=C/C=C\[C@H]1CO1,0.013
OB(O)/C=C/C=C\C=C/[C@H]1CO1,0.032

## C9H15NOS

isomer,relative enthalpy (eV)
C=C[C@H](N/C=C\CC(C)=O)SC,0.000
C=C[C@H](N/C=C/CC(C)=O)SC,0.100

## C11H15NO

isomer,relative enthalpy (eV)
COc1cccc(/C=C/CCN)c1,0.000
COc1cccc(/C=C\CCN)c1,0.076